# Calculated bonds broken and formed (gas phase, 298.15 K, bond dissociation enthalpies in kcal/mol, ±0.5 kcal/mol)

FC(F)C1CC2OCCC21 + Br → FC(F)Br + C1CC2CCC2O1
Broken: C-C in FC(F)C1CC2OCCC21 96.2, Br-H in Br 87.2
Formed: C-Br in FC(F)Br 70.0, C-H in C1CC2CCC2O1 97.4
ΔH = 183.4 - 167.4 = 16.0 kcal/mol